Proton affinities (calculated, isolated molecules, 298.15 K, ±1.9 kJ/mol)

C#CCC=CC#N

{"ion_formed": "C#CCC=CC#[NH+]", "atom": "N", "proton_affinity_kj_per_mol": 806.4}

C#CCC=CC(=O)O

{"ion_formed": "C#CCC=CC(O)=[OH+]", "atom": "O", "proton_affinity_kj_per_mol": 823.6}

C#CCC=CC(N)=O

{"ion_formed": "C#CCC=CC(N)=[OH+]", "atom": "O", "proton_affinity_kj_per_mol": 884.8}

C#CCC=CN

{"ion_formed": "C#CCC=C[NH3+]", "atom": "N", "proton_affinity_kj_per_mol": 894.4}

C#CCC=CN(C)C

{"ion_formed": "C#CCC=C[NH+](C)C", "atom": "N", "proton_affinity_kj_per_mol": 931.2}

C#CCC=COc1ccccc1

{"ion_formed": "C#CCC=C[OH+]c1ccccc1", "atom": "O", "proton_affinity_kj_per_mol": 816.9}